**Enthalpies of isomers of C5H6F4, calculated (isolated molecules, 298.15 K, machine-learned potential, ±0.19 kcal/mol)**

isomer,relative enthalpy (kcal/mol)
C/C(=C/C(F)(F)F)CF,1.1
C/C(=C\C(F)(F)F)CF,0.0